Reaction energies (calculated, isolated molecules, 298.15 K, ±0.04 eV):

reaction: heat of reaction (eV)
CSc1cccc2c([N+](=O)[O-])c(C(N)=O)[nH]c12 + water, O = CSc1cccc2cc(C(N)=O)[nH]c12 + nitric acid, O[N+](=O)[O-]: 1.332
CSc1c([N+](=O)[O-])ccc2cc(C(N)=O)[nH]c12 + water, O = CSc1cccc2cc(C(N)=O)[nH]c12 + nitric acid, O[N+](=O)[O-]: 1.164
CSc1cccc2cc(C(=O)O)[nH]c12 + ammonia, N = CSc1cccc2cc(C(N)=O)[nH]c12 + water, O: -0.061
CSc1ccc(Cl)c2cc(C(N)=O)[nH]c12 + hydrogen chloride, Cl = CSc1cccc2cc(C(N)=O)[nH]c12 + chlorine, ClCl: 1.306
NC(=O)c1cc2cccc(SCCl)c2[nH]1 + hydrogen chloride, Cl = CSc1cccc2cc(C(N)=O)[nH]c12 + chlorine, ClCl: 1.188
CSc1cccc2cc(C)[nH]c12 + formamide, NC=O = CSc1cccc2cc(C(N)=O)[nH]c12 + methane, C: -0.425
CSc1c(Cl)ccc2cc(C(N)=O)[nH]c12 + hydrogen chloride, Cl = CSc1cccc2cc(C(N)=O)[nH]c12 + chlorine, ClCl: 1.244
CS(=O)c1cccc2cc(C(N)=O)[nH]c12 + water, O = CSc1cccc2cc(C(N)=O)[nH]c12 + hydrogen peroxide, OO: 2.247